Calculated geometry and vibrations of CP(C)N1CS[C@]2(NC(=O)[C@]3(C)CCCN3)C[C@@H](Br)C[C@@H]12, C14H25BrN3OPS (isolated molecules, Å, at the energy minimum)

Vibrational wavenumbers, cm⁻¹: 15, 29, 33, 45, 49, 58, 74, 88, 97, 138, 165, 177, 181, 202, 211, 224, 228, 236, 271, 275, 293, 308, 321, 324, 359, 375, 392, 405, 466, 487, 511, 522, 524, 580, 587, 649, 684, 704, 708, 715, 725, 773, 778, 809, 824, 827, 836, 863, 887, 896, 904, 910, 916, 934, 940, 943, 962, 964, 987, 1011, 1024, 1025, 1042, 1068, 1083, 1099, 1123, 1128, 1151, 1175, 1179, 1196, 1200, 1222, 1231, 1244, 1251, 1265, 1281, 1284, 1300, 1311, 1314, 1318, 1327, 1330, 1336, 1350, 1358, 1369, 1403, 1419, 1462, 1464, 1467, 1475, 1480, 1492, 1493, 1495, 1496, 1502, 1506, 1514, 1515, 1526, 1736, 2947, 3014, 3025, 3029, 3029, 3037, 3043, 3068, 3075, 3083, 3102, 3105, 3106, 3112, 3113, 3115, 3119, 3123, 3126, 3130, 3141, 3142, 3169, 3517, 3523
Zero-point energy: 243.6 kcal/mol
Entropy at 298.15 K (vibrations below 60 cm^-1 counted as 60): 668.8 J/(mol K)
Rotational constants (GHz): 0.270, 0.174, 0.149

46
CP(C)N1CS[C@]2(NC(=O)[C@]3(C)CCCN3)C[C@@H](Br)C[C@@H]12 C14H25BrN3OPS
C -1.770 -0.716 0.840
C 0.888 -2.533 1.636
C -1.397 2.252 1.364
Br 0.147 1.190 3.608
C -1.054 1.507 0.081
C -0.442 1.700 -2.450
C -0.010 2.368 2.055
H -0.386 2.652 -2.984
O -2.878 -0.354 1.204
C -1.346 -2.183 0.937
C 0.013 -3.273 2.642
S -2.009 1.729 -1.453
C -1.341 -2.595 2.438
H -2.187 -3.238 2.670
C 2.468 2.701 -3.314
N 0.668 1.520 -1.516
C 0.277 2.160 -0.283
H 2.352 3.697 -2.889
H 1.464 1.033 1.131
H -0.050 -0.349 -0.113
H -0.478 0.883 -3.167
C 2.264 -0.058 -3.046
H -3.338 -2.785 0.404
C 1.080 2.042 1.000
H 0.129 3.355 2.482
H -1.420 -1.709 3.067
H -2.207 -2.785 -0.953
P 2.304 1.435 -1.989
H -1.763 3.249 1.121
H 1.809 -3.049 1.373
N -0.816 0.114 0.360
H 1.748 2.570 -4.123
H 3.253 -0.196 -3.483
H -0.037 -4.330 2.374
H 0.372 -3.198 3.667
H -2.136 1.739 1.967
C -2.317 -3.011 0.108
H 1.915 2.735 1.055
H 0.054 3.225 -0.449
H 1.146 -1.544 2.023
H 3.473 2.630 -3.729
N 0.039 -2.368 0.447
H -2.127 -4.074 0.265
H 1.537 0.012 -3.856
H 2.035 -0.927 -2.430
H 0.069 -3.225 -0.091